# Conformers of CC(=O)Nc1cccc(/C=N/[C@H]2CCCC[C@@H]3CCC[C@H]32)c1, calculated (isolated molecules, atoms numbered as in the SMILES, hydrogens last, ±0.1 kcal/mol)

{"conformer": "1", "shape": "C1-C2-N4-C5 -177°; C2-N4-C5-C6 -2°; C8-C9-C10-N11 -180°; C10-N11-C12-C13 108°", "relative_energy_kcal_per_mol": 0.00}
{"conformer": "2", "shape": "C1-C2-N4-C5 -177°; C2-N4-C5-C6 176°; C8-C9-C10-N11 0°; C10-N11-C12-C13 109°", "relative_energy_kcal_per_mol": 0.44}
{"conformer": "3", "shape": "C1-C2-N4-C5 179°; C2-N4-C5-C6 177°; C8-C9-C10-N11 -2°; C10-N11-C12-C13 120°", "relative_energy_kcal_per_mol": 0.47}
{"conformer": "4", "shape": "C1-C2-N4-C5 176°; C2-N4-C5-C6 9°; C8-C9-C10-N11 180°; C10-N11-C12-C13 125°", "relative_energy_kcal_per_mol": 1.47}
{"conformer": "5", "shape": "C1-C2-N4-C5 178°; C2-N4-C5-C6 1°; C8-C9-C10-N11 0°; C10-N11-C12-C13 125°", "relative_energy_kcal_per_mol": 2.19}